Binding of pairs of molecules (calculated, isolated molecules, best geometry found, against the relaxed molecules far apart, ±0.1 kcal/mol)

| pair | interaction energy (kcal/mol) |
| --- | --- |
| C=CC(=C)C=O with CSC | -4.5 |

21
C=CC(=C)C=O and CSC, interaction energy -4.5 kcal/mol
C -1.0634 2.7658 0.7394
C -1.4713 1.5002 0.6171
C -0.8986 0.3711 1.3590
C -0.3259 0.4517 2.5690
C -0.9959 -0.9727 0.7448
O -1.5718 -1.1992 -0.2979
H -1.5296 3.5573 0.1720
H -0.2479 3.0380 1.3964
H -2.2513 1.2472 -0.0895
H 0.0961 -0.4313 3.0299
H -0.2700 1.3812 3.1170
H -0.5216 -1.7828 1.3222
C 1.1326 0.2501 -1.7394
S 1.9296 -0.9595 -0.6728
C 1.3465 -2.4515 -1.4920
H 1.5159 0.1720 -2.7549
H 1.3611 1.2371 -1.3444
H 0.0534 0.1037 -1.7360
H 1.7545 -3.3023 -0.9515
H 0.2585 -2.4922 -1.4675
H 1.6992 -2.4839 -2.5210